Computed forces (±0.2 kcal/mol/Å), one bond to hydrogen stretched or pressed. Atoms in the order of the SMILES, hydrogens last

molecule	bond	relaxed length (Å)	length (Å)	force on H, away from its neighbour (kcal/mol/Å)	energy above the relaxed shape (kcal/mol)
C=CC[C@@H](Cl)CCCc1ccccc1	C6–H21	1.093	1.202	-60.0	3.6
Cc1ccc(-c2ccc(P(C)C)cc2)cc1	C12–H27	1.089	1.198	-61.4	3.7
CC(=O)OC(O)(O)CF	C1–H11	1.088	1.198	-61.9	3.7
C/C(=C/CCl)[Si](C)(C)C	C8–H21	1.092	1.311	-90.3	12.1
CC(=O)O[C@@H](CC(N)=O)C1CCC1	C1–H16	1.084	1.300	-95.5	12.6
C#CC/C=C/C=C\C=C/CC	C9–H20	1.084	1.192	-62.2	3.7